**Effects of one substituent (calculated, isolated molecules, 298.15 K, from a machine-learned potential, ±0.5 kcal/mol)**

Bond dissociation enthalpy:

substituent: molecule; product; bond dissociation enthalpy (kcal/mol)
carbamoyl: CC(=O)OCC(=O)c1cccc(C(N)=O)c1; CC(=O)OCC(=O)c1[c]c(C(N)=O)ccc1 + [H]; 109.5
tert-butyl: CC(=O)OCC(=O)c1cccc(C(C)(C)C)c1; CC(=O)OCC(=O)c1[c]c(C(C)(C)C)ccc1 + [H]; 110.3
cyclopropyl: CC(=O)OCC(=O)c1cccc(C2CC2)c1; CC(=O)OCC(=O)c1[c]c(C2CC2)ccc1 + [H]; 111.0
methyl: CC(=O)OCC(=O)c1cccc(C)c1; CC(=O)OCC(=O)c1[c]c(C)ccc1 + [H]; 111.4
trifluoromethyl: CC(=O)OCC(=O)c1cccc(C(F)(F)F)c1; CC(=O)OCC(=O)c1[c]c(C(F)(F)F)ccc1 + [H]; 113.0

Deprotonation enthalpy:

substituent: molecule; product; deprotonation enthalpy (kcal/mol)
carbamoyl: N#CC(C[SiH3])C(N)=O; N#C[C-](C[SiH3])C(N)=O; 335.1
chloro: N#CC(Cl)C[SiH3]; N#C[C-](Cl)C[SiH3]; 357.7
acetoxy: CC(=O)OC(C#N)C[SiH3]; CC(=O)O[C-](C#N)C[SiH3]; 361.8
allyl: C=CCC(C#N)C[SiH3]; C=CC[C-](C#N)C[SiH3]; 366.7
H: N#CCC[SiH3]; N#C[CH-]C[SiH3]; 369.3